Geometry and vibrations, calculated (isolated molecules, Å, at the energy minimum)

CNC[C@@H](C)[C@@H]1CO[C@H]2SCN[C@H](NN)[C@@H]2C[C@@H](OC)C1, C14H30N4O2S

51
C14H30N4O2S
C -2.199 1.057 4.775
N -0.978 1.135 3.989
C -1.186 1.849 2.740
C 0.079 1.909 1.884
C 1.133 2.791 2.557
C 0.639 0.516 1.557
C 1.882 0.650 0.663
O 2.226 -0.560 -0.003
C 2.047 -0.547 -1.405
S 3.273 -1.649 -2.164
C 2.189 -3.008 -2.627
N 1.186 -2.588 -3.599
C 0.522 -1.308 -3.296
N 0.996 -0.216 -4.135
N 0.875 -0.498 -5.529
C 0.618 -0.914 -1.819
C -0.370 0.211 -1.470
C -1.198 -0.058 -0.223
O -2.097 -1.105 -0.588
C -3.202 -1.239 0.276
C -0.407 -0.462 1.018
H -2.925 0.440 4.246
H -1.991 0.583 5.732
H -2.663 2.035 4.961
H -0.267 1.609 4.531
H -1.980 1.330 2.200
H -1.545 2.878 2.905
H -0.209 2.395 0.944
H 1.959 3.019 1.886
H 0.697 3.738 2.876
H 1.555 2.296 3.434
H 0.971 0.078 2.502
H 2.740 0.921 1.279
H 1.746 1.450 -0.070
H 2.288 0.453 -1.781
H 1.759 -3.429 -1.714
H 2.841 -3.757 -3.072
H 0.490 -3.319 -3.677
H -0.536 -1.437 -3.533
H 1.989 -0.098 -3.976
H 1.040 -1.492 -5.676
H -0.079 -0.293 -5.795
H 0.339 -1.803 -1.249
H 0.151 1.163 -1.368
H -1.069 0.344 -2.295
H -1.792 0.841 -0.012
H -2.917 -1.615 1.261
H -3.720 -0.282 0.401
H -3.881 -1.951 -0.184
H -1.108 -0.654 1.831
H 0.088 -1.410 0.811

Vibrational wavenumbers, cm⁻¹: 29, 42, 51, 57, 74, 87, 94, 104, 107, 152, 165, 179, 192, 207, 219, 238, 249, 255, 275, 279, 303, 317, 338, 346, 360, 371, 382, 394, 398, 420, 448, 458, 483, 505, 572, 587, 612, 652, 703, 723, 779, 790, 795, 809, 838, 870, 879, 905, 926, 948, 951, 957, 969, 976, 993, 1000, 1014, 1027, 1054, 1056, 1084, 1094, 1114, 1118, 1129, 1134, 1138, 1150, 1161, 1173, 1175, 1183, 1186, 1201, 1210, 1222, 1235, 1239, 1254, 1269, 1284, 1294, 1302, 1307, 1310, 1327, 1343, 1350, 1355, 1364, 1379, 1386, 1387, 1392, 1398, 1402, 1416, 1418, 1422, 1428, 1461, 1469, 1478, 1484, 1488, 1497, 1501, 1505, 1506, 1507, 1516, 1519, 1523, 1524, 1531, 1538, 1665, 2932, 2969, 2972, 2994, 3001, 3009, 3011, 3018, 3028, 3040, 3050, 3054, 3058, 3060, 3065, 3068, 3070, 3078, 3096, 3098, 3104, 3106, 3116, 3122, 3130, 3422, 3514, 3525, 3526, 3557
Zero-point energy: 12.473 eV
Entropy at 298.15 K (vibrations below 60 cm^-1 counted as 60): 655.0 J/(mol K)
Rotational constants (GHz): 0.493, 0.157, 0.138

CNC[C@@H](C)[C@@H]1CO[C@H]2SCN[C@H](NN)[C@@H]2C[C@H](OC)C1, C14H30N4O2S

51
C14H30N4O2S
C 3.551 1.491 -2.544
N 3.898 2.220 -1.333
C 4.020 1.387 -0.137
C 2.830 1.537 0.822
C 2.814 2.967 1.362
C 1.495 1.131 0.169
C 0.311 1.441 1.071
O -0.886 1.288 0.314
C -1.909 0.512 0.876
S -3.405 1.549 0.903
C -4.530 0.218 1.454
N -4.542 -0.953 0.613
C -3.254 -1.626 0.514
N -2.947 -2.177 1.823
N -3.809 -3.238 2.223
C -2.097 -0.735 0.026
C -0.780 -1.512 -0.069
C 0.307 -0.902 -0.981
O 0.828 -1.911 -1.850
C -0.055 -2.232 -2.897
C 1.522 -0.347 -0.235
H 2.517 1.153 -2.501
H 4.181 0.609 -2.716
H 3.645 2.155 -3.401
H 4.764 2.714 -1.487
H 4.912 1.694 0.413
H 4.171 0.337 -0.407
H 3.018 0.853 1.659
H 2.155 3.082 2.219
H 2.501 3.664 0.585
H 3.815 3.256 1.683
H 1.368 1.749 -0.727
H 0.346 2.465 1.439
H 0.304 0.766 1.934
H -1.668 0.233 1.905
H -5.523 0.659 1.483
H -4.246 -0.079 2.461
H -4.872 -0.716 -0.313
H -3.389 -2.429 -0.229
H -2.009 -2.548 1.832
H -4.673 -2.809 2.526
H -4.054 -3.804 1.412
H -2.370 -0.390 -0.977
H -0.998 -2.513 -0.449
H -0.357 -1.654 0.930
H -0.136 -0.115 -1.602
H -0.994 -2.660 -2.534
H -0.290 -1.345 -3.495
H 0.442 -2.967 -3.524
H 1.708 -0.956 0.655
H 2.366 -0.515 -0.901

Vibrational wavenumbers, cm⁻¹: 14, 29, 48, 56, 80, 84, 104, 114, 118, 141, 143, 153, 192, 201, 218, 225, 236, 245, 265, 278, 296, 316, 320, 324, 345, 351, 363, 378, 398, 441, 447, 456, 478, 515, 544, 572, 604, 623, 688, 714, 756, 779, 800, 819, 834, 862, 885, 904, 906, 910, 937, 969, 978, 988, 995, 1007, 1015, 1023, 1059, 1070, 1092, 1110, 1119, 1124, 1131, 1137, 1150, 1154, 1159, 1164, 1186, 1187, 1191, 1194, 1204, 1220, 1228, 1246, 1250, 1260, 1283, 1292, 1304, 1310, 1316, 1322, 1326, 1332, 1346, 1359, 1361, 1382, 1388, 1396, 1399, 1404, 1406, 1410, 1417, 1432, 1464, 1467, 1476, 1484, 1488, 1491, 1494, 1500, 1506, 1507, 1510, 1516, 1518, 1523, 1527, 1529, 1694, 2921, 2973, 2989, 2990, 3005, 3006, 3009, 3015, 3021, 3026, 3036, 3038, 3041, 3042, 3061, 3065, 3081, 3082, 3096, 3109, 3116, 3124, 3128, 3135, 3141, 3406, 3537, 3554, 3568, 3572
Zero-point energy: 12.453 eV
Entropy at 298.15 K (vibrations below 60 cm^-1 counted as 60): 660.1 J/(mol K)
Rotational constants (GHz): 0.453, 0.157, 0.134

CNC[C@@H](C)[C@@H]1CO[C@H]2SCN[C@H](NN)[C@H]2C[C@@H](OC)C1, C14H30N4O2S

51
C14H30N4O2S
C -4.720 2.863 -1.716
N -3.952 3.235 -0.540
C -2.951 2.253 -0.147
C -1.891 1.887 -1.198
C -1.163 3.125 -1.710
C -0.895 0.824 -0.684
C -1.604 -0.528 -0.575
O -0.737 -1.643 -0.410
C -0.235 -1.794 0.904
S -0.884 -3.294 1.714
C 0.617 -4.329 1.595
N 1.290 -4.214 0.328
C 1.892 -2.901 0.065
N 3.337 -2.917 0.251
N 3.655 -3.386 1.565
C 1.287 -1.731 0.862
C 1.759 -0.438 0.191
C 1.290 0.898 0.761
O 1.973 1.957 0.086
C 3.348 2.048 0.381
C -0.195 1.258 0.616
H -5.218 1.912 -1.525
H -4.131 2.754 -2.635
H -5.490 3.612 -1.894
H -3.514 4.134 -0.685
H -2.455 2.640 0.745
H -3.491 1.353 0.157
H -2.406 1.435 -2.052
H -0.413 2.852 -2.452
H -0.650 3.654 -0.905
H -1.857 3.822 -2.180
H -0.137 0.721 -1.466
H -2.145 -0.723 -1.501
H -2.333 -0.517 0.243
H -0.610 -0.989 1.529
H 0.283 -5.352 1.754
H 1.305 -4.055 2.389
H 0.640 -4.441 -0.413
H 1.740 -2.693 -0.995
H 3.718 -3.556 -0.440
H 4.598 -3.092 1.771
H 3.624 -4.400 1.593
H 1.664 -1.781 1.887
H 1.482 -0.472 -0.864
H 2.847 -0.458 0.227
H 1.553 0.949 1.827
H 3.935 1.270 -0.111
H 3.683 3.018 0.021
H 3.522 1.989 1.461
H -0.754 0.898 1.481
H -0.212 2.345 0.693

Vibrational wavenumbers, cm⁻¹: 26, 35, 48, 58, 61, 77, 90, 113, 124, 128, 156, 184, 189, 203, 216, 223, 237, 249, 260, 270, 273, 302, 310, 331, 366, 373, 380, 392, 422, 444, 456, 482, 484, 506, 570, 584, 638, 653, 697, 703, 740, 789, 803, 822, 834, 855, 864, 876, 894, 898, 937, 964, 970, 978, 985, 993, 1001, 1035, 1042, 1060, 1077, 1087, 1103, 1114, 1122, 1146, 1148, 1152, 1154, 1169, 1180, 1183, 1184, 1203, 1219, 1220, 1228, 1248, 1260, 1266, 1282, 1296, 1313, 1316, 1321, 1327, 1335, 1342, 1350, 1366, 1378, 1383, 1388, 1397, 1397, 1409, 1411, 1414, 1424, 1426, 1457, 1477, 1486, 1489, 1494, 1496, 1498, 1500, 1501, 1503, 1506, 1506, 1514, 1517, 1522, 1531, 1659, 2960, 2979, 2999, 3002, 3014, 3031, 3033, 3036, 3053, 3058, 3062, 3066, 3069, 3074, 3079, 3081, 3088, 3091, 3105, 3111, 3117, 3122, 3129, 3130, 3141, 3455, 3469, 3537, 3542, 3584
Zero-point energy: 12.477 eV
Entropy at 298.15 K (vibrations below 60 cm^-1 counted as 60): 661.6 J/(mol K)
Rotational constants (GHz): 0.441, 0.162, 0.128

CNC[C@@H](C)CN(C)c1nnc(NC(=O)N[C@@H]2CCCCS2)o1, C14H26N6O2S

49
C14H26N6O2S
C -5.105 -0.837 4.892
N -3.739 -0.658 4.422
C -3.099 0.484 5.056
C -1.611 0.591 4.724
C -0.828 -0.616 5.221
C -1.438 0.797 3.225
N -0.043 0.987 2.833
C 0.634 2.141 3.405
C 0.206 0.707 1.526
N -0.571 0.172 0.643
N 0.230 -0.007 -0.509
C 1.386 0.467 -0.208
N 2.513 0.572 -0.964
C 2.675 0.262 -2.328
O 3.739 0.511 -2.855
N 1.597 -0.318 -2.902
C 1.505 -0.608 -4.315
C 2.670 -1.418 -4.862
C 2.426 -1.841 -6.308
C 2.270 -0.658 -7.257
C 1.085 0.218 -6.882
S 1.261 0.952 -5.238
O 1.474 0.942 1.059
H -5.722 0.065 4.798
H -5.086 -1.122 5.944
H -5.580 -1.641 4.334
H -3.758 -0.524 3.420
H -3.202 0.354 6.135
H -3.598 1.433 4.804
H -1.257 1.486 5.244
H 0.232 -0.518 4.989
H -1.200 -1.525 4.752
H -0.936 -0.725 6.300
H -1.789 -0.081 2.685
H -2.039 1.654 2.891
H 1.650 2.192 3.029
H 0.115 3.074 3.162
H 0.676 2.032 4.485
H 3.323 0.998 -0.549
H 0.749 -0.366 -2.348
H 0.588 -1.189 -4.435
H 3.581 -0.828 -4.783
H 2.788 -2.302 -4.231
H 3.256 -2.467 -6.638
H 1.526 -2.462 -6.360
H 3.179 -0.054 -7.244
H 2.130 -1.024 -8.277
H 0.981 1.060 -7.565
H 0.157 -0.357 -6.918

Vibrational wavenumbers, cm⁻¹: 13, 18, 31, 34, 48, 60, 71, 77, 87, 98, 104, 123, 136, 169, 183, 189, 203, 214, 238, 243, 261, 287, 307, 315, 334, 336, 357, 371, 386, 396, 417, 455, 460, 471, 506, 565, 600, 633, 679, 694, 696, 725, 748, 764, 780, 790, 812, 840, 844, 854, 903, 905, 932, 934, 950, 968, 970, 989, 991, 1006, 1039, 1048, 1082, 1088, 1097, 1103, 1122, 1136, 1143, 1146, 1162, 1183, 1190, 1199, 1201, 1220, 1247, 1255, 1273, 1279, 1295, 1303, 1308, 1321, 1334, 1346, 1354, 1379, 1382, 1393, 1394, 1408, 1409, 1422, 1432, 1462, 1464, 1470, 1483, 1490, 1493, 1499, 1502, 1502, 1505, 1509, 1515, 1516, 1521, 1527, 1542, 1619, 1640, 1718, 1788, 2934, 2970, 2976, 3004, 3013, 3030, 3030, 3032, 3039, 3042, 3046, 3053, 3075, 3077, 3084, 3105, 3112, 3115, 3121, 3126, 3127, 3129, 3170, 3467, 3526, 3655
Zero-point energy: 11.412 eV
Entropy at 298.15 K (vibrations below 60 cm^-1 counted as 60): 706.0 J/(mol K)
Rotational constants (GHz): 0.568, 0.071, 0.067